Acidities (calculated, isolated molecules, 298.15 K, machine-learned potential, ±0.4 kcal/mol):

CN(C)CO

ion formed: atom | deprotonation enthalpy (kcal/mol)
CN(C)C[O-]: O | 371.8

CS(=O)(=O)CO

CS(=O)(=O)C[O-]: O | 349.3
[CH2-]S(=O)(=O)CO: C | 361.8
CS(=O)(=O)[CH-]O: C | 370.8

CS(=O)CO

CS(=O)C[O-]: O | 353.6
[CH2-]S(=O)CO: C | 365.8
CS(=O)[CH-]O: C | 378.0

C[Si](C)(C)CO

C[Si](C)(C)C[O-]: O | 373.9

N#CCO

N#CC[O-]: O | 357.5
N#C[CH-]O: C | 374.5

O=[N+]([O-])CO

O=[N+]([O-])[CH-]O: C | 348.9

OCB(O)O

[O-]B(O)CO: O | 350.7

OCC(F)(F)F

[O-]CC(F)(F)F: O | 361.9

OCC(F)F

[O-]CC(F)F: O | 366.9

OCC1CO1

[O-]CC1CO1: O | 373.1

OCCF

[O-]CCF: O | 372.1